## Electron affinities of radicals (computed, isolated molecules, 298.15 K, ±2 kJ/mol)

{"radical": "C1CC23SCCC2CC3[N]1", "anion": "C1CC23SCCC2CC3[N-]1", "electron_affinity_kj_per_mol": 99.8}